Computed conformers (gas phase, atoms numbered as in the SMILES, hydrogens last, ±0.004 eV):

**CC(=O)c1ccc(O)cn1**

conformer	shape	ΔE (eV)
1	C1-C2-C4-C5 180°; C6-C7-O8-H16 180°	0.000
2	C1-C2-C4-C5 179°; C6-C7-O8-H16 0°	0.013
3	C1-C2-C4-C5 0°; C6-C7-O8-H16 -179°	0.242

**CC(=O)c1ccc(S)nc1**

conformer	shape	ΔE (eV)
1	C1-C2-C4-C5 180°; C6-C7-S8-H16 179°	0.000
2	C1-C2-C4-C5 1°; C6-C7-S8-H16 -179°	0.035
3	C1-C2-C4-C5 -180°; C6-C7-S8-H16 0°	0.040

**CC(=O)c1ccc([N+](=O)[O-])nc1**

conformer	shape	ΔE (eV)
1	C1-C2-C4-C5 180°; C6-C7-N8-O9 0°	0.000
2	C1-C2-C4-C5 0°; C6-C7-N8-O9 -180°	0.033

**CC(C)(C)c1ccc(Br)nc1**

conformer	shape	ΔE (eV)
1	C1-C2-C5-C6 -180°	0.000
2	C1-C2-C5-C6 0°	0.007

**CC(C)(C)c1ccc(C(C)(C)C)nc1**

conformer	shape	ΔE (eV)
1	C1-C2-C5-C6 180°; C7-C8-C9-C10 0°	0.000
2	C1-C2-C5-C6 120°; C7-C8-C9-C10 180°	0.041

**CC(C)(C)c1ccc(C(N)=O)cn1**

conformer	shape	ΔE (eV)
1	C1-C2-C5-C6 -2°; C7-C8-C9-N10 163°; C8-C9-N10-H25 -173°	0.000
2	C1-C2-C5-C6 -1°; C7-C8-C9-N10 18°; C8-C9-N10-H25 172°	0.031
3	C1-C2-C5-C6 179°; C7-C8-C9-N10 -18°; C8-C9-N10-H25 -171°	0.072